## Electron affinities of radicals (computed, isolated molecules, 298.15 K, from a machine-learned potential, ±0.019 eV)

radical: anion, electron affinity (eV)
[NH]CC(=O)F: [NH-]CC(=O)F, 1.361
N[CH]C(=O)F: N[CH-]C(=O)F, 1.411
[NH]CCC(=O)F: [NH-]CCC(=O)F, 1.163
NC[CH]C(=O)F: NC[CH-]C(=O)F, 2.214
O=C(F)[CH]Br: O=C(F)[CH-]Br, 2.456
O=C(F)[CH]C1CO1: O=C(F)[CH-]C1CO1, 2.467
O=C(F)[CH]CF: O=C(F)[CH-]CF, 2.643
O=C(F)[CH]OC(F)(F)F: O=C(F)[CH-]OC(F)(F)F, 2.593
O=C(F)[CH]S: O=C(F)[CH-]S, 2.151
O=C(F)C[S]: O=C(F)C[S-], 2.706
O=C(F)[CH]c1cccs1: O=C(F)[CH-]c1cccs1, 2.290
[C]#CCCC(N)=O: [C-]#CCCC(N)=O, 3.501
C#CC[CH]C(N)=O: C#CC[CH-]C(N)=O, 1.674
C#CCCC([NH])=O: C#CCCC([NH-])=O, 3.012
[CH2]C(=O)NCC(N)=O: [CH2-]C(=O)NCC(N)=O, 2.074
CC(=O)[N]CC(N)=O: CC(=O)[N-]CC(N)=O, 3.241
CC(=O)N[CH]C(N)=O: CC(=O)N[CH-]C(N)=O, 1.486
CC(=O)NCC([NH])=O: CC(=O)NCC([NH-])=O, 3.328
CC(C)(C)[CH]C(N)=O: CC(C)(C)[CH-]C(N)=O, 1.567
CC(C)(C)CC([NH])=O: CC(C)(C)CC([NH-])=O, 2.876
[CH2]S(=O)(=O)CC(N)=O: [CH2-]S(=O)(=O)CC(N)=O, 2.684
CS(=O)(=O)[CH]C(N)=O: CS(=O)(=O)[CH-]C(N)=O, 3.095
CS(=O)(=O)CC([NH])=O: CS(=O)(=O)CC([NH-])=O, 3.562